Computed proton affinities (gas phase, 298.15 K, from a machine-learned potential, ±0.7 kcal/mol)

FC(F)(F)OC1CC(Br)C(C(F)(F)F)c2c1n[nH]c2OCN1CC1

ion formed,atom,proton affinity (kcal/mol)
FC(F)(F)OC1CC(Br)C(C(F)(F)F)c2c(OCN3CC3)[nH][nH+]c21,N,225.4
FC(F)(F)OC1CC(Br)C(C(F)(F)F)c2c1n[nH]c2OC[NH+]1CC1,N,212.1
FC(F)(F)[OH+]C1CC(Br)C(C(F)(F)F)c2c1n[nH]c2OCN1CC1,O,186.7

FC(F)(F)OC1CC(Br)N(C(F)(F)F)C1

ion formed,atom,proton affinity (kcal/mol)
FC(F)(F)OC1CC(Br)[NH+](C(F)(F)F)C1,N,192.7
FC(F)(F)[OH+]C1CC(Br)N(C(F)(F)F)C1,O,173.5